**Calculated conformers (gas phase, atoms numbered as in the SMILES, hydrogens last, machine-learned potential, ±0.4 kJ/mol)**

CN(C)[C@](F)(Sc1ncn[nH]1)[C@@H](O)C(C)(C)C

| conformer | shape | ΔE (kJ/mol) |
| --- | --- | --- |
| 1 | C1-N2-C4-F5 50°; N2-C4-S6-C7 -52°; C4-S6-C7-N8 -50°; N2-C4-C12-O13 43°; C4-C12-O13-H27 52°; hydrogen bond O13-H···N8 1.86 Å | 0.0 |
| 2 | C1-N2-C4-F5 172°; N2-C4-S6-C7 141°; C4-S6-C7-N8 -130°; N2-C4-C12-O13 162°; C4-C12-O13-H27 -65°; hydrogen bond N11-H···O13 2.08 Å | 8.1 |
| 3 | C1-N2-C4-F5 60°; N2-C4-S6-C7 -47°; C4-S6-C7-N8 156°; N2-C4-C12-O13 44°; C4-C12-O13-H27 169°; hydrogen bond N11-H···O13 1.93 Å | 10.6 |
| 4 | C1-N2-C4-F5 81°; N2-C4-S6-C7 74°; C4-S6-C7-N8 -138°; N2-C4-C12-O13 -76°; C4-C12-O13-H27 -53° | 13.4 |

CN(C)[C@H](F)O[C@]1(CN)COC[C@H]1[N+](=O)[O-]

| conformer | shape | ΔE (kJ/mol) |
| --- | --- | --- |
| 1 | C1-N2-C4-F5 65°; N2-C4-O6-C7 -166°; C4-O6-C7-C8 169°; O6-C7-C8-N9 53°; C7-C8-N9-H26 -51° | 0.0 |
| 2 | C1-N2-C4-F5 -67°; N2-C4-O6-C7 -115°; C4-O6-C7-C8 61°; O6-C7-C8-N9 49°; C7-C8-N9-H26 64° | 0.2 |
| 3 | C1-N2-C4-F5 65°; N2-C4-O6-C7 -111°; C4-O6-C7-C8 -66°; O6-C7-C8-N9 -54°; C7-C8-N9-H26 53° | 2.3 |
| 4 | C1-N2-C4-F5 64°; N2-C4-O6-C7 -153°; C4-O6-C7-C8 -50°; O6-C7-C8-N9 72°; C7-C8-N9-H26 -129° | 3.1 |